**Vibrations, calculated (gas phase, harmonic)**

CC[C@@H]1C[C@H]1/C=C\c1ccc(C)cc1, C14H18

Frequencies (harmonic, cm-1): 13, 34, 36, 64, 94, 120, 153, 190, 227, 248, 301, 314, 351, 391, 416, 438, 454, 475, 561, 636, 664, 718, 735, 755, 772, 816, 830, 846, 854, 885, 902, 936, 966, 981, 986, 988, 1008, 1029, 1040, 1057, 1064, 1080, 1115, 1128, 1131, 1147, 1201, 1212, 1219, 1228, 1245, 1273, 1294, 1321, 1328, 1341, 1351, 1414, 1417, 1425, 1435, 1465, 1492, 1496, 1500, 1503, 1505, 1512, 1554, 1611, 1662, 1692, 3025, 3037, 3038, 3062, 3103, 3111, 3117, 3126, 3132, 3136, 3141, 3159, 3167, 3167, 3177, 3184, 3197, 3228
Zero-point energy: 735 kJ/mol
Entropy at 298.15 K (vibrations below 60 cm^-1 counted as 60): 501.9 J/(mol K)
Rotational constants (GHz): 1.206, 0.343, 0.289

O=C(Nc1ccc2ncnnc2n1)C1CCNCC1, C12H14N6O

Frequencies (harmonic, cm-1): 3, 34, 46, 62, 122, 146, 170, 190, 209, 240, 273, 306, 319, 370, 403, 425, 469, 474, 488, 543, 553, 569, 582, 632, 650, 721, 741, 753, 774, 798, 818, 821, 834, 852, 880, 920, 924, 934, 962, 979, 979, 1002, 1021, 1033, 1044, 1074, 1109, 1134, 1144, 1146, 1156, 1183, 1197, 1249, 1262, 1290, 1295, 1315, 1328, 1353, 1362, 1368, 1374, 1387, 1404, 1414, 1432, 1451, 1479, 1491, 1496, 1502, 1503, 1517, 1522, 1571, 1602, 1657, 1763, 3014, 3023, 3025, 3028, 3039, 3078, 3089, 3095, 3098, 3209, 3213, 3253, 3509, 3606
Zero-point energy: 699 kJ/mol
Entropy at 298.15 K (vibrations below 60 cm^-1 counted as 60): 521.4 J/(mol K)
Rotational constants (GHz): 1.401, 0.140, 0.133

C#CCC/N=C\C(=C)C, C8H11N

Frequencies (harmonic, cm-1): 36, 68, 93, 124, 174, 205, 249, 321, 336, 375, 412, 507, 552, 643, 649, 654, 716, 793, 886, 927, 942, 956, 977, 1018, 1031, 1074, 1081, 1091, 1217, 1282, 1296, 1323, 1393, 1414, 1423, 1452, 1482, 1489, 1495, 1502, 1683, 1697, 2175, 3025, 3034, 3058, 3074, 3080, 3097, 3108, 3132, 3150, 3243, 3465
Zero-point energy: 441 kJ/mol
Entropy at 298.15 K (vibrations below 60 cm^-1 counted as 60): 418.8 J/(mol K)
Rotational constants (GHz): 3.580, 0.690, 0.636

NC[C@@H]1Oc2c(ccc(F)c2C[C@@H]2CNc3ncsc32)[C@H]1C(N)=O, C16H17FN4O2S

Frequencies (harmonic, cm-1): 15, 27, 40, 46, 68, 71, 88, 97, 129, 146, 163, 214, 225, 237, 246, 265, 271, 279, 280, 339, 351, 354, 384, 398, 428, 473, 512, 526, 544, 563, 569, 578, 586, 604, 630, 643, 663, 667, 715, 733, 736, 760, 771, 792, 807, 815, 835, 860, 876, 884, 910, 923, 937, 951, 956, 978, 1012, 1040, 1050, 1054, 1072, 1088, 1103, 1111, 1146, 1159, 1206, 1209, 1212, 1221, 1242, 1249, 1258, 1266, 1274, 1291, 1322, 1326, 1332, 1351, 1357, 1369, 1375, 1379, 1386, 1408, 1410, 1434, 1484, 1486, 1489, 1503, 1517, 1525, 1583, 1619, 1649, 1657, 1672, 1754, 3005, 3021, 3041, 3049, 3066, 3086, 3094, 3101, 3111, 3187, 3220, 3231, 3509, 3576, 3597, 3597, 3736
Zero-point energy: 848 kJ/mol
Entropy at 298.15 K (vibrations below 60 cm^-1 counted as 60): 631.9 J/(mol K)
Rotational constants (GHz): 0.354, 0.190, 0.149

N[C@@H]1[C@@H]2CSC[C@H]2C[C@@H]1C(F)(F)F, C8H12F3NS

Frequencies (harmonic, cm-1): 37, 84, 112, 137, 168, 231, 257, 271, 285, 306, 318, 380, 453, 488, 525, 558, 596, 634, 681, 715, 741, 757, 784, 808, 878, 901, 924, 949, 966, 1014, 1035, 1066, 1077, 1117, 1124, 1142, 1146, 1170, 1189, 1206, 1234, 1245, 1263, 1276, 1300, 1305, 1319, 1324, 1368, 1389, 1396, 1420, 1442, 1498, 1505, 1508, 1669, 3002, 3024, 3056, 3064, 3075, 3084, 3092, 3121, 3125, 3142, 3522, 3604
Zero-point energy: 530 kJ/mol
Entropy at 298.15 K (vibrations below 60 cm^-1 counted as 60): 449.4 J/(mol K)
Rotational constants (GHz): 1.698, 0.394, 0.355

N[C@@H]1[C@@H]2CSC[C@H]2C[C@H]1C(F)(F)F, C8H12F3NS

Frequencies (harmonic, cm-1): 33, 71, 118, 130, 158, 232, 241, 282, 296, 313, 340, 388, 454, 474, 530, 551, 584, 618, 664, 713, 721, 747, 810, 838, 904, 912, 929, 963, 974, 1021, 1054, 1068, 1089, 1118, 1123, 1145, 1158, 1169, 1207, 1209, 1229, 1253, 1258, 1292, 1302, 1308, 1316, 1350, 1371, 1391, 1403, 1403, 1428, 1496, 1500, 1505, 1662, 3013, 3028, 3044, 3055, 3061, 3068, 3084, 3124, 3127, 3128, 3494, 3577
Zero-point energy: 530 kJ/mol
Entropy at 298.15 K (vibrations below 60 cm^-1 counted as 60): 450.8 J/(mol K)
Rotational constants (GHz): 1.477, 0.407, 0.367